**Computed electron affinities of radicals (isolated molecules, 298.15 K, ±0.5 kcal/mol)**

| radical | anion | electron affinity (kcal/mol) |
| --- | --- | --- |
| [CH2]C(=O)OCOC(=O)NCCC | [CH2-]C(=O)OCOC(=O)NCCC | 47.5 |
| CCCNC(=O)O[CH]S(C)(=O)=O | CCCNC(=O)O[CH-]S(C)(=O)=O | 48.1 |
| CCCNC(=O)OC[S] | CCCNC(=O)OC[S-] | 53.7 |
| [CH2]S(=O)(=O)COC(=O)NCCC | [CH2-]S(=O)(=O)COC(=O)NCCC | 58.4 |
| CCC[N]C(=O)OCN(C)C | CCC[N-]C(=O)OCN(C)C | 62.5 |
| CCC[N]C(=O)OCS | CCC[N-]C(=O)OCS | 67.9 |
| CCC[N]C(=O)OCO | CCC[N-]C(=O)OCO | 68.4 |
| CCC[N]C(=O)OCF | CCC[N-]C(=O)OCF | 68.8 |
| CCC[N]C(=O)OCOC(C)=O | CCC[N-]C(=O)OCOC(C)=O | 69.0 |
| CCC[N]C(=O)OCS(C)(=O)=O | CCC[N-]C(=O)OCS(C)(=O)=O | 78.1 |